Enthalpies of isomers, computed (isolated molecules, 298.15 K):

C9H9BFNO3 (±0.2 kcal/mol)

isomer,relative enthalpy (kcal/mol)
O=C1N[C@H](c2ccc(F)cc2)[C@H]1B(O)O,0.0
O=C1N[C@H](c2ccc(F)cc2)[C@@H]1B(O)O,0.6

C10H23N3OSi (±0.2 kcal/mol)

isomer,relative enthalpy (kcal/mol)
CC(=O)C[Si@](C)(CNN)[C@@H]1CCCNC1,0.0
CC(=O)C[Si@](C)(CNN)[C@H]1CCCNC1,0.6

C7H8O4 (±0.5 kcal/mol)

isomer,relative enthalpy (kcal/mol)
O=C(O)c1ccc(CCO)o1,0.0
COC(=O)c1cocc1CO,10.5
COC(=O)c1ccc(CO)o1,12.7
COc1ccc(OC(C)=O)o1,21.9

C11H19F3 (±0.2 kcal/mol)

isomer,relative enthalpy (kcal/mol)
CC(C)[C@H]1CCCC[C@@H](C(F)(F)F)C1,0.0
CC(C)[C@H]1CCCC[C@H](C(F)(F)F)C1,0.1